**Bonds broken and formed, calculated (isolated molecules, 298.15 K, bond dissociation enthalpies in kcal/mol, ±0.5 kcal/mol)**

CC#CC(O)C=CC + S → CC=CS + CC#CCO: ΔH 6.6 kcal/mol
  broken: C-C in CC#CC(O)C=CC 85.7, S-H in S 90.9
  formed: C-S in CC=CS 86.3, C-H in CC#CCO 83.7